Bond dissociation enthalpy by substituent, calculated (isolated molecules, 298.15 K, machine-learned potential, ±1.8 kJ/mol)

substituent	molecule	product	bond dissociation enthalpy (kJ/mol)
ethynyl	C#CCC(=O)CC#C	C#C[CH2] + C#CC[C]=O	303.8
cyano	C#CCC(=O)CC#N	C#CC[C]=O + [CH2]C#N	316.1
dimethylamino	C#CCC(=O)CN(C)C	C#CC[C]=O + [CH2]N(C)C	318.6
methoxy	C#CCC(=O)COC	C#CC[C]=O + [CH2]OC	333.7
carboxy	C#CCC(=O)CC(=O)O	C#CC[C]=O + [CH2]C(=O)O	334.9
chloro	C#CCC(=O)CCl	C#CC[C]=O + [CH2]Cl	337.6
cyclopropyl	C#CCC(=O)CC1CC1	C#CC[C]=O + [CH2]C1CC1	344.0
bromo	C#CCC(=O)CBr	C#CC[C]=O + [CH2]Br	344.9
fluoro	C#CCC(=O)CF	C#CC[C]=O + [CH2]F	348.4
benzyl	C#CCC(=O)CCc1ccccc1	C#CC[C]=O + [CH2]Cc1ccccc1	360.8
aminomethyl	C#CCC(=O)CCN	C#CC[C]=O + [CH2]CN	363.9
hydroxymethyl	C#CCC(=O)CCO	C#CC[C]=O + [CH2]CO	366.2

substituent	molecule	product	bond dissociation enthalpy (kJ/mol)
H	S=CCBr	S=C[CH]Br + [H]	330.4
ethyl	CCC(=S)CBr	CCC(=S)[CH]Br + [H]	333.4
carboxymethyl	O=C(O)CC(=S)CBr	O=C(O)CC(=S)[CH]Br + [H]	337.8
vinyl	C=CC(=S)CBr	C=CC(=S)[CH]Br + [H]	338.1
cyanomethyl	N#CCC(=S)CBr	N#CCC(=S)[CH]Br + [H]	338.3
phenyl	S=C(CBr)c1ccccc1	S=C([CH]Br)c1ccccc1 + [H]	344.8
4-chlorophenyl	S=C(CBr)c1ccc(Cl)cc1	S=C([CH]Br)c1ccc(Cl)cc1 + [H]	345.0
trifluoromethoxy	FC(F)(F)OC(=S)CBr	FC(F)(F)OC(=S)[CH]Br + [H]	353.2
methoxy	COC(=S)CBr	COC(=S)[CH]Br + [H]	363.3
amino	NC(=S)CBr	NC(=S)[CH]Br + [H]	367.1

substituent	molecule	product	bond dissociation enthalpy (kJ/mol)
silyl	C=Cc1ccc([SiH3])[nH]1	C=Cc1c[c]c([SiH3])[nH]1 + [H]	496.8
phenyl	C=Cc1ccc(-c2ccccc2)[nH]1	C=Cc1c[c]c(-c2ccccc2)[nH]1 + [H]	497.7
isopropyl	C=Cc1ccc(C(C)C)[nH]1	C=Cc1c[c]c(C(C)C)[nH]1 + [H]	499.4
aminomethyl	C=Cc1ccc(CN)[nH]1	C=Cc1c[c]c(CN)[nH]1 + [H]	499.5
ethyl	C=Cc1ccc(CC)[nH]1	C=Cc1c[c]c(CC)[nH]1 + [H]	499.6
benzyl	C=Cc1ccc(Cc2ccccc2)[nH]1	C=Cc1c[c]c(Cc2ccccc2)[nH]1 + [H]	499.7
H	C=Cc1ccc[nH]1	C=Cc1c[c]c[nH]1 + [H]	500.0
2-thienyl	C=Cc1ccc(-c2cccs2)[nH]1	C=Cc1c[c]c(-c2cccs2)[nH]1 + [H]	500.5
ethynyl	C#Cc1ccc(C=C)[nH]1	C#Cc1[c]cc(C=C)[nH]1 + [H]	502.9
hydroxy	C=Cc1ccc(O)[nH]1	C=Cc1c[c]c(O)[nH]1 + [H]	503.5
methylsulfonyl	C=Cc1ccc(S(C)(=O)=O)[nH]1	C=Cc1c[c]c(S(C)(=O)=O)[nH]1 + [H]	505.0
chloro	C=Cc1ccc(Cl)[nH]1	C=Cc1c[c]c(Cl)[nH]1 + [H]	505.6